Distorted molecules: computed positions (Å), displacements from the relaxed shape (Å), forces (meV/Å, ±9) and work on the way back, half of force times distance (meV); atoms in the order of the SMILES, hydrogens last

# Cl[C@H]1CCO1

atom x y z dx dy dz Fx Fy Fz work
Cl1 0.208 -1.022 -2.170 0.000 0.000 0.000 55 -210 -133 0
C2 0.758 -0.389 -0.580 0.000 0.000 0.000 -968 621 -374 0
C3 -0.134 0.863 -0.185 -0.079 0.054 -0.087 6399 -4114 6960 667
C4 -0.663 -0.201 0.883 0.000 0.000 0.000 -428 508 -1021 0
O5 0.325 -1.191 0.491 0.000 0.000 0.000 -37 927 -198 0
H6 1.839 -0.326 -0.653 0.000 0.000 0.000 -28 145 52 0
H7 -0.717 1.259 -0.828 0.000 0.000 0.000 -3899 2566 -4329 0
H8 0.561 1.565 0.381 0.000 0.000 0.000 -1130 -430 -1022 0
H9 -1.668 -0.535 0.635 0.000 0.000 0.000 -40 -179 138 0
H10 -0.587 0.030 1.942 0.000 0.000 0.000 78 165 -73 0

Sum of the work: 667 meV. Energy above the relaxed shape: 615 meV

# C#CC[C@H](O)CC(F)F

atom x y z dx dy dz Fx Fy Fz work
C1 0.215 -3.573 0.160 0.081 -0.047 0.049 -20 1536 -10 37
C2 0.437 -2.410 0.443 0.023 -0.002 -0.018 -85 -324 789 8
C3 0.736 -1.005 0.882 0.031 0.014 0.076 -1519 -2003 -4343 203
C4 -0.105 -0.080 -0.020 0.049 -0.015 0.005 -2080 -112 1198 47
O5 0.069 -0.252 -1.407 0.007 0.011 0.005 -319 -3006 -570 19
C6 0.216 1.355 0.251 0.018 -0.023 -0.016 110 367 1969 19
C7 -0.638 2.293 -0.513 0.023 -0.043 -0.001 -972 1976 2170 55
F8 -0.329 3.635 -0.246 -0.038 0.021 -0.021 174 -1088 114 16
F9 -1.957 2.181 -0.109 0.006 -0.027 0.021 798 -279 -642 1
H10 -0.136 -4.488 -0.223 -0.038 0.036 -0.053 54 -501 -18 10
H11 1.719 -0.873 0.597 -0.039 -0.065 -0.017 2389 614 -136 65
H12 0.578 -0.859 1.873 0.062 -0.008 0.006 -529 444 2815 10
H13 -1.197 -0.227 0.326 0.010 0.014 0.107 1308 4 -884 41
H14 -0.095 -1.242 -1.662 0.013 -0.054 -0.055 419 2691 907 95
H15 0.118 1.541 1.359 0.050 -0.055 0.032 -73 8 -1115 20
H16 1.237 1.549 -0.002 -0.001 -0.011 0.002 728 164 -275 2
H17 -0.515 2.214 -1.538 0.097 0.018 0.050 -381 -494 -1969 72

Sum of the work: 718 meV. Energy above the relaxed shape: 723 meV